**Bond lengths and angles (computed, isolated molecules, atoms numbered as in the SMILES, hydrogens last)**

CS(=O)(=O)C=C=CCC(=O)O

bond: length (Å)
C1-S2: 1.764
S2=O3: 1.433
S2=O4: 1.431
S2-C5: 1.767
C5=C6: 1.304
C6=C7: 1.305
C7-C8: 1.499
C8-C9: 1.504
C9=O10: 1.202
C9-O11: 1.346
C1-H12: 1.086
C1-H13: 1.088
C1-H14: 1.086
C5-H15: 1.081
C7-H16: 1.084
C8-H17: 1.093
C8-H18: 1.090
O11-H19: 0.966

angle: value (degrees)
C1-S2-O3: 108.5
C1-S2-O4: 108.0
C1-S2-C5: 102.8
O3-S2-O4: 120.7
O3-S2-C5: 106.8
O4-S2-C5: 108.7
S2-C5-C6: 119.2
C5-C6-C7: 175.5
C6-C7-C8: 126.9
C7-C8-C9: 115.9
C8-C9-O10: 126.7
C8-C9-O11: 110.5
O10-C9-O11: 122.7

CC(=O)[C@@H]1CC[C@@H]2C[C@@H](Cl)N[C@H]2[C@@H]1C(C)(C)C

bond: length (Å)
C1-C2: 1.510
C2=O3: 1.214
C2-C4: 1.520
C4-C5: 1.548
C5-C6: 1.527
C6-C7: 1.511
C7-C8: 1.519
C8-C9: 1.526
C9-Cl10: 1.843
C9-N11: 1.429
N11-C12: 1.469
C12-C13: 1.530
C13-C14: 1.560
C14-C15: 1.531
C14-C16: 1.531
C14-C17: 1.533
C13-C4: 1.553
C12-C7: 1.524
C1-H18: 1.090
C1-H19: 1.086
C1-H20: 1.091
C4-H21: 1.091
C5-H22: 1.093
C5-H23: 1.092
C6-H24: 1.093
C6-H25: 1.091
C7-H26: 1.097
C8-H27: 1.094
C8-H28: 1.086
C9-H29: 1.085
N11-H30: 1.007
C12-H31: 1.094
C13-H32: 1.098
C15-H33: 1.091
C15-H34: 1.091
C15-H35: 1.090
C16-H36: 1.091
C16-H37: 1.090
C16-H38: 1.087
C17-H39: 1.091
C17-H40: 1.087
C17-H41: 1.091

angle: value (degrees)
C1-C2-O3: 120.8
C1-C2-C4: 115.6
O3-C2-C4: 123.5
C2-C4-C5: 106.4
C2-C4-C13: 117.6
C5-C4-C13: 111.8
C4-C5-C6: 113.1
C5-C6-C7: 107.6
C6-C7-C8: 120.0
C6-C7-C12: 111.2
C8-C7-C12: 101.3
C7-C8-C9: 101.2
C8-C9-Cl10: 109.2
C8-C9-N11: 106.1